Heats of reaction, computed (gas phase, 298.15 K, from a machine-learned potential, ±0.8 kcal/mol):

reaction	type	reaction enthalpy (kcal/mol)	ΔG (kcal/mol)	log10 K
CCc1ccc2cccc(S)c2c1 + chlorine (ClCl) -> CC(Cl)c1ccc2cccc(S)c2c1 + hydrogen chloride (Cl)	chlorination of a saturated carbon	-30.3	-29.4	21.5
CCc1ccc2cccc(S)c2c1 + nitric acid (O[N+](=O)[O-]) -> CCc1ccc2cccc(S)c2c1[N+](=O)[O-] + water (O)	nitration of the aromatic ring with nitric acid	-22.0	-19.9	14.6
CCc1ccc2cccc(S)c2c1 + methane (C) -> ethane (CC) + Cc1ccc2cccc(S)c2c1	exchange of groups with methane	2.6	1.5	-1.1
CCc1ccc2cccc(S)c2c1 + nitric acid (O[N+](=O)[O-]) -> CCc1ccc2cc([N+](=O)[O-])cc(S)c2c1 + water (O)	nitration of the aromatic ring with nitric acid	-31.1	-29.7	21.8